# Computed bond dissociation enthalpy by substituent (isolated molecules, 298.15 K, ±0.017 eV)

| substituent | molecule | product | bond dissociation enthalpy (eV) |
| --- | --- | --- | --- |
| bromo | CC(C)CBr | [CH3] + C[CH]CBr | 3.703 |
| tert-butyl | CC(C)CC(C)(C)C | [CH3] + C[CH]CC(C)(C)C | 3.712 |
| methylthio | CSCC(C)C | C[CH]CSC + [CH3] | 3.776 |
| mercapto | CC(C)CS | [CH3] + C[CH]CS | 3.786 |
| aminomethyl | CC(C)CCN | [CH3] + C[CH]CCN | 3.799 |
| isopropyl | CC(C)CC(C)C | [CH3] + C[CH]CC(C)C | 3.801 |
| ethyl | CCCC(C)C | C[CH]CCC + [CH3] | 3.811 |
| H | CC(C)C (isobutane) | [CH3] + C[CH]C | 3.827 |
| benzyl | CC(C)CCc1ccccc1 | [CH3] + C[CH]CCc1ccccc1 | 3.827 |
| carbamoyl | CC(C)CC(N)=O | [CH3] + C[CH]CC(N)=O | 3.839 |
| acetyl | CC(=O)CC(C)C | C[CH]CC(C)=O + [CH3] | 3.840 |
| amino | CC(C)CN | [CH3] + C[CH]CN | 3.848 |
| carboxy | CC(C)CC(=O)O | [CH3] + C[CH]CC(=O)O | 3.848 |
| hydroxy | CC(C)CO | [CH3] + C[CH]CO | 3.848 |
| nitro | CC(C)C[N+](=O)[O-] | [CH3] + C[CH]C[N+](=O)[O-] | 3.857 |
| fluoro | CC(C)CF | [CH3] + C[CH]CF | 3.860 |
| phenyl | CC(C)Cc1ccccc1 | [CH3] + C[CH]Cc1ccccc1 | 3.862 |
| acetamido | CC(=O)NCC(C)C | C[CH]CNC(C)=O + [CH3] | 3.868 |
| ethynyl | C#CCC(C)C | C#CC[CH]C + [CH3] | 3.887 |
| cyano | CC(C)CC#N | [CH3] + C[CH]CC#N | 3.912 |